Isomers of C13H12O2S, calculated (gas phase, 298.15 K, ±1.1 kJ/mol)

| isomer | relative enthalpy (kJ/mol) |
| --- | --- |
| COc1csc2ccc(C/C=C\C=O)cc12 | 11.5 |
| COc1csc2ccc(C/C=C/C=O)cc12 | 0.0 |